Calculated geometry of CCO[C@@H](O)COC[C@@H](C)C[C@@H](Cl)Oc1nnns1, C10H18ClN3O4S (isolated molecules, Å, at the energy minimum)

Rotational constants (GHz): 0.385, 0.141, 0.122

37
CCO[C@@H](O)COC[C@@H](C)C[C@@H](Cl)Oc1nnns1 C10H18ClN3O4S
O -2.96 1.46 -0.71
C 1.95 -2.95 -0.20
O 2.04 -0.03 1.92
H -0.97 0.06 -0.07
H -0.34 -2.52 -1.57
C 0.38 -1.69 -1.64
N 2.86 -0.48 5.49
H -4.18 2.31 -2.13
S 1.63 0.18 4.53
H 2.83 -0.53 -1.25
C 2.95 -0.26 0.84
H 1.56 0.49 -0.57
C -4.84 2.78 -0.13
H 0.53 -1.51 0.49
C -3.76 2.55 -1.15
H -2.06 -1.00 -1.01
H 2.70 -3.07 -0.98
H 3.59 -1.10 1.08
C 2.51 -0.26 3.14
H -3.13 3.44 -1.26
H 2.46 -3.02 0.76
H -2.49 0.84 -2.59
H 1.27 -3.79 -0.26
H 1.04 -1.89 -2.49
H -5.47 1.89 -0.03
N 3.80 -0.95 4.76
Cl 4.04 1.15 0.71
C -1.34 -0.17 -1.07
C 1.20 -1.63 -0.36
H -0.33 1.72 -2.29
H -5.47 3.61 -0.42
H -4.40 3.00 0.84
C -2.01 1.06 -1.63
C 2.14 -0.42 -0.41
N 3.64 -0.85 3.42
O -1.07 2.10 -1.80
O -0.29 -0.49 -1.96